Computed isomers of C9H16O (gas phase, 298.15 K, machine-learned potential, ±1.9 kJ/mol)

{"isomer": "OC[C@@]12CCC[C@@H]1CCC2", "relative_enthalpy_kj_per_mol": 0}
{"isomer": "COC/C=C/CC1CCC1", "relative_enthalpy_kj_per_mol": 198}